Relaxed molecules: calculated positions (Å); atoms in no particular order

Positions:
N1 0.524 -0.753 -1.783
O2 -0.899 1.602 -1.006
H3 -1.745 0.922 0.812
C4 -0.720 2.657 -0.049
C5 0.341 -0.972 0.620
H6 0.274 -3.253 0.691
H7 0.572 0.680 1.888
O8 0.106 -3.006 1.632
N9 0.171 -1.654 1.705
H10 0.217 0.206 -1.707
H11 1.287 0.928 0.293
O12 0.566 -2.814 -0.867
C13 0.475 -1.591 -0.731
H14 -1.573 3.312 0.058
C15 -0.807 1.269 0.393
H16 0.251 3.135 -0.081
H17 0.536 -1.186 -2.689
C18 0.424 0.518 0.821

SMILES: NC(=O)/C(C[C@H]1CO1)=N\O

---

Positions:
C1 -1.831 -2.461 -0.356
N2 -0.880 -2.202 -1.346
C3 -2.719 -3.444 -0.531
H4 0.566 1.556 1.732
H5 -3.462 -3.659 0.221
H6 1.507 4.763 1.064
H7 1.769 0.662 -0.976
O8 1.713 3.309 -0.674
H9 2.288 1.359 1.497
C10 -0.025 -1.254 -1.197
H11 0.681 -1.121 -2.014
O12 1.373 3.893 1.463
C13 1.110 0.604 -0.117
H14 -1.853 -1.870 0.554
H15 -0.526 -0.364 0.762
C16 0.140 -0.319 -0.089
C17 1.494 2.996 0.464
C18 1.352 1.586 0.979
H19 -2.700 -4.035 -1.436

SMILES: C=C/N=C\C=C\CC(=O)O

---

Positions:
H1 4.759 0.761 1.345
C2 1.752 0.099 0.583
F3 -3.325 2.132 -0.201
C4 -3.218 1.279 -1.219
C5 -1.077 0.199 -0.352
O6 1.350 -2.310 0.791
F7 -2.618 1.910 -2.228
C8 -0.419 -1.038 0.033
C9 3.169 -0.149 1.009
H10 -2.519 -0.656 -1.695
H11 2.288 -2.210 1.047
H12 -0.975 -1.964 -0.022
F13 -4.469 0.994 -1.625
C14 -2.510 0.009 -0.831
O15 3.668 -1.219 1.285
H16 -3.095 -0.474 -0.048
O17 -0.564 1.305 -0.314
H18 1.310 0.812 1.279
C19 0.863 -1.114 0.461
O20 3.863 0.988 1.063
H21 1.767 0.645 -0.360

SMILES: O=C(O)C/C(O)=C\C(=O)CC(F)(F)F

---

Positions:
O1 0.330 -3.272 -1.086
H2 2.453 -3.682 -2.376
H3 1.169 -0.310 -1.358
C4 -0.267 -0.871 0.158
C5 1.201 -2.431 -1.180
O6 0.821 0.786 1.531
H7 -1.312 -0.274 -1.494
H8 1.886 -0.887 0.122
C9 2.493 -2.707 -1.901
H10 -0.384 -1.695 0.866
N11 -1.451 -0.881 -0.695
H12 2.687 -1.934 -2.644
C13 1.056 -1.058 -0.567
H14 -1.009 4.356 1.695
C15 -0.215 0.397 1.006
Cl16 -1.854 3.705 -0.396
C17 -0.936 3.441 1.115
N18 -1.398 1.023 1.159
H19 3.318 -2.680 -1.188
H20 -0.915 2.169 2.809
H21 -2.535 2.437 2.141
H22 0.097 3.259 0.835
C23 -1.492 2.262 1.888
H24 -2.167 0.668 0.614
H25 -1.579 -1.819 -1.054

SMILES: CC(=O)C[C@H](N)C(=O)NCCCl